## Conformers, calculated (isolated molecules, atoms numbered as in the SMILES, hydrogens last, ±0.1 kcal/mol)

### C=C[C@H](CC1CCC1)N=O

| conformer | shape | ΔE (kcal/mol) |
| --- | --- | --- |
| 1 | C1-C2-C3-C4 -121°; C2-C3-C4-C5 65°; C3-C4-C5-C6 171°; C2-C3-N9-O10 -134° | 0.00 |
| 2 | C1-C2-C3-C4 -124°; C2-C3-C4-C5 176°; C3-C4-C5-C6 -65°; C2-C3-N9-O10 -126° | 0.10 |
| 3 | C1-C2-C3-C4 -124°; C2-C3-C4-C5 175°; C3-C4-C5-C6 73°; C2-C3-N9-O10 -120° | 0.49 |
| 4 | C1-C2-C3-C4 -129°; C2-C3-C4-C5 65°; C3-C4-C5-C6 178°; C2-C3-N9-O10 -127° | 0.67 |
| 5 | C1-C2-C3-C4 5°; C2-C3-C4-C5 177°; C3-C4-C5-C6 -66°; C2-C3-N9-O10 -97° | 0.90 |

### C[C@H](c1cccc(OC(F)(F)F)c1)C(C)(C)C

| conformer | shape | ΔE (kcal/mol) |
| --- | --- | --- |
| 1 | C1-C2-C3-C4 -44°; C6-C7-O8-C9 -94°; C7-O8-C9-F10 -60°; C1-C2-C14-C15 -173° | 0.00 |
| 2 | C1-C2-C3-C4 134°; C6-C7-O8-C9 -93°; C7-O8-C9-F10 -61°; C1-C2-C14-C15 -174° | 0.03 |
| 3 | C1-C2-C3-C4 132°; C6-C7-O8-C9 177°; C7-O8-C9-F10 -178°; C1-C2-C14-C15 -58° | 0.34 |
| 4 | C1-C2-C3-C4 133°; C6-C7-O8-C9 1°; C7-O8-C9-F10 -61°; C1-C2-C14-C15 62° | 0.57 |

### NCN1C[C@H](S)CC1=O

| conformer | shape | ΔE (kcal/mol) |
| --- | --- | --- |
| 1 | H10-N1-C2-N3 62°; N1-C2-N3-C4 81°; C4-C5-S6-H17 -65° | 0.00 |
| 2 | H10-N1-C2-N3 -62°; N1-C2-N3-C4 -81°; C4-C5-S6-H17 -60° | 0.07 |
| 3 | H10-N1-C2-N3 -59°; N1-C2-N3-C4 80°; C4-C5-S6-H17 67° | 0.08 |
| 4 | H10-N1-C2-N3 62°; N1-C2-N3-C4 79°; C4-C5-S6-H17 171° | 0.32 |
| 5 | H10-N1-C2-N3 -58°; N1-C2-N3-C4 88°; C4-C5-S6-H17 -64° | 0.41 |

### CO[C@H]1C[C@H]1/C=C\S

| conformer | shape | ΔE (kcal/mol) |
| --- | --- | --- |
| 1 | C1-O2-C3-C4 -154°; C4-C5-C6-C7 -151°; C6-C7-S8-H18 160° | 0.00 |
| 2 | C1-O2-C3-C4 -156°; C4-C5-C6-C7 -132°; C6-C7-S8-H18 16° | 0.67 |
| 3 | C1-O2-C3-C4 -156°; C4-C5-C6-C7 178°; C6-C7-S8-H18 -10° | 0.69 |
| 4 | C1-O2-C3-C4 81°; C4-C5-C6-C7 -86°; C6-C7-S8-H18 10° | 1.28 |

### CO[C@H]1C[C@@H]1/C=C/S

| conformer | shape | ΔE (kcal/mol) |
| --- | --- | --- |
| 1 | C1-O2-C3-C4 -152°; C4-C5-C6-C7 18°; C6-C7-S8-H18 1° | 0.00 |
| 2 | C1-O2-C3-C4 82°; C4-C5-C6-C7 23°; C6-C7-S8-H18 -1° | 0.20 |
| 3 | C1-O2-C3-C4 -152°; C4-C5-C6-C7 -102°; C6-C7-S8-H18 1° | 0.67 |
| 4 | C1-O2-C3-C4 82°; C4-C5-C6-C7 -101°; C6-C7-S8-H18 2° | 0.80 |
| 5 | C1-O2-C3-C4 -152°; C4-C5-C6-C7 -94°; C6-C7-S8-H18 150° | 0.88 |

### C[S@](=O)/C=C/C(=O)CCCO

| conformer | shape | ΔE (kcal/mol) |
| --- | --- | --- |
| 1 | C1-S2-C4-C5 120°; C4-C5-C6-O7 1°; C5-C6-C8-C9 177°; C6-C8-C9-C10 -72°; C8-C9-C10-O11 -60° | 0.00 |
| 2 | C1-S2-C4-C5 118°; C4-C5-C6-O7 -8°; C5-C6-C8-C9 -76°; C6-C8-C9-C10 -69°; C8-C9-C10-O11 69°; hydrogen bond O11-H···O7 2.18 Å | 0.28 |
| 3 | C1-S2-C4-C5 121°; C4-C5-C6-O7 3°; C5-C6-C8-C9 175°; C6-C8-C9-C10 -73°; C8-C9-C10-O11 -59° | 0.38 |
| 4 | C1-S2-C4-C5 120°; C4-C5-C6-O7 1°; C5-C6-C8-C9 -180°; C6-C8-C9-C10 180°; C8-C9-C10-O11 61° | 0.39 |
| 5 | C1-S2-C4-C5 120°; C4-C5-C6-O7 1°; C5-C6-C8-C9 176°; C6-C8-C9-C10 -74°; C8-C9-C10-O11 -180° | 0.91 |